Electron affinities of radicals (calculated, isolated molecules, 298.15 K, machine-learned potential, ±2 kJ/mol):

{"radical": "C=C[C](OCC=CC#CC)S(C)(=O)=O", "anion": "C=C[C-](OCC=CC#CC)S(C)(=O)=O", "electron_affinity_kj_per_mol": 185}
{"radical": "[CH2]S(=O)(=O)C(C=C)OCC=CC#CC", "anion": "C=CC(OCC=CC#CC)S([CH2-])(=O)=O", "electron_affinity_kj_per_mol": 237}